Geometry (computed, isolated molecules, Å, at the energy minimum)

**N#C/C=C\C=C/[N+](=O)[O-], C5H4N2O2**

13
N#C/C=C\C=C/[N+](=O)[O-] C5H4N2O2
C 0.2717 -0.4427 -0.2069
C 1.4797 -0.6009 0.3485
O 3.1835 -0.0685 1.7400
O 1.4335 1.2144 1.7906
H -2.6465 1.3436 -0.4105
C -2.2551 -0.4001 -1.5899
N 2.0627 0.2532 1.3680
N -2.5300 -1.1994 -2.3826
C -0.7320 0.5717 0.0446
C -1.9094 0.5805 -0.6098
H 0.0201 -1.1898 -0.9511
H 2.1517 -1.3995 0.0853
H -0.5299 1.3374 0.7738

Rotational constants (GHz): 5.883, 0.710, 0.634

**N#C/C=C\C=C\[N+](=O)[O-], C5H4N2O2**

13
N#C/C=C\C=C\[N+](=O)[O-] C5H4N2O2
N -0.3268 1.8642 2.9572
C -0.0226 0.0476 -0.2180
C 0.2879 -0.8667 0.8589
H 0.5461 -1.8850 0.6009
H 0.2446 -1.3347 -1.8548
O -0.5954 1.7313 -2.2846
N -0.3118 0.5776 -2.5648
C 0.2717 -0.5224 2.1594
H 0.5108 -1.2421 2.9277
C 0.0045 -0.3493 -1.4913
C -0.0586 0.7959 2.5979
H -0.2833 1.0739 0.0079
O -0.2670 0.1097 -3.6964

Rotational constants (GHz): 4.244, 0.732, 0.624

**C=C[C@]1(NOC)[C@H]2[C@H](P(C)C)C[C@H](S(C)(=O)=O)C[C@H]21, C13H24NO3PS**

43
C=C[C@]1(NOC)[C@H]2[C@H](P(C)C)C[C@H](S(C)(=O)=O)C[C@H]21 C13H24NO3PS
H 0.0065 0.8916 -2.2044
H -2.8193 -0.3884 0.7964
C -1.7271 -4.0717 0.3634
H -3.1010 2.4787 -2.0121
O 0.4481 2.5412 1.1787
C -1.2756 2.9421 -1.0471
O -0.2992 -3.3593 2.4006
C -1.6580 0.3742 -0.8665
H 3.8812 1.3735 -2.0484
C 3.5311 -1.1460 -0.4637
H 1.3132 1.1905 2.4938
C 0.8616 -0.2519 -0.5031
H 3.3048 -2.1934 -0.2705
C 0.2941 -1.6110 -0.0921
C -0.9152 -1.3921 0.8093
H 0.3294 2.4637 3.2500
H 4.5231 -1.0992 -0.9124
H -0.6174 -0.7691 1.6563
H -2.5817 -1.4936 -0.5375
H -0.0008 -2.1659 -0.9886
H 2.2205 1.9458 -2.1827
H 2.9323 1.6992 -0.5793
H 3.5465 -0.6027 0.4833
C -2.0829 -0.7371 0.0735
H -2.3347 0.5155 -1.6970
H -0.5407 3.7154 -0.8532
P 2.3141 -0.4306 -1.6400
H -2.5099 -3.7157 -0.2997
H 1.0438 -2.1962 0.4407
C -0.1974 0.6013 -1.1805
C 1.0220 2.2410 2.4351
H 1.2161 0.2564 0.3980
H -2.0611 -4.9643 0.8871
H 1.8977 2.8788 2.5237
S -1.4216 -2.8850 1.6406
C 2.8899 1.3148 -1.5999
N -0.7038 1.6858 1.0134
C -0.9818 1.6357 -0.4013
O -2.6706 -2.6224 2.2991
H -2.4708 4.1975 -2.2356
H -1.4613 2.2105 1.4499
C -2.3384 3.2166 -1.8031
H -0.8058 -4.2743 -0.1742

Rotational constants (GHz): 0.376, 0.238, 0.192

**C=C[C@]1(NOC)[C@H]2[C@@H](P(C)C)C[C@@H](S(C)(=O)=O)C[C@H]21, C13H24NO3PS**

43
C=C[C@]1(NOC)[C@H]2[C@@H](P(C)C)C[C@@H](S(C)(=O)=O)C[C@H]21 C13H24NO3PS
H 0.2824 1.6232 -3.5705
H -3.4382 3.1087 -2.3267
C -1.3002 1.2208 -0.3179
C 0.6691 -0.3371 -1.1980
C 1.1287 -0.8975 0.1525
H 0.0885 1.1705 3.1064
H -2.0169 -1.6894 1.3939
O 1.8513 -3.3405 1.8356
O 0.9345 -1.4894 3.2161
H 2.0337 -1.4867 0.0080
H 1.9676 1.7810 -4.0500
H 3.1727 -0.8439 -2.5605
O -1.1414 2.1926 1.7773
C 0.0448 -1.7832 0.7651
P 1.7946 1.0311 -1.7546
C -1.7272 -0.2200 -0.1141
C -1.2288 -1.0029 1.0844
N -0.3654 1.7104 0.6612
H -1.2006 0.1457 -2.2158
C -0.2945 2.1735 2.9140
H 3.7876 -0.1731 -1.0343
H -2.7430 2.8123 -0.0287
H -2.7429 -0.4261 -0.4221
C -0.5221 -3.6048 2.8369
H -2.2794 1.7907 -2.8880
H -0.7889 -4.3144 2.0582
H -0.0728 -4.1252 3.6795
H -1.3789 -3.0251 3.1659
H 1.2221 0.1723 -3.9936
S 0.7409 -2.5224 2.2359
H -0.1675 -2.6235 0.0975
C -2.6900 2.3720 -2.0732
H -1.0307 -0.3330 1.9198
C 1.2619 1.1504 -3.5098
C -2.3056 2.1994 -0.8084
H 1.3492 -0.0870 0.8460
H 0.5465 2.8589 2.7854
C -0.7702 0.1393 -1.2242
H -0.9077 2.5107 3.7462
H 0.7445 -1.1464 -1.9352
H 0.0899 2.5382 0.2791
C 3.3447 0.0756 -1.9973
H 4.0577 0.6939 -2.5419

Rotational constants (GHz): 0.403, 0.245, 0.192

**CCO[C@]12CCC[C@H]1CCCCC[C@H]2C(C)(C)C, C17H32O**

50
CCO[C@]12CCC[C@H]1CCCCC[C@H]2C(C)(C)C C17H32O
H -2.3822 3.0047 -0.8817
H 0.3833 1.9393 -2.0709
H 0.3945 -0.4874 2.9500
C -2.8161 -0.9166 2.5584
H 2.7643 -2.8368 1.5415
C -0.3048 0.6252 0.2830
H 1.4524 -1.8877 3.1725
H -2.5756 2.0574 0.5915
H -1.7206 0.4787 -3.6825
C 1.1322 -1.1024 -2.4823
C -0.3155 -0.9198 -2.9115
H 3.3122 0.1483 0.6977
H 3.3710 -0.6526 2.2612
H -1.8180 -1.5759 0.7639
H -0.9340 3.5834 1.3885
H -0.9797 -1.2628 -2.1144
H -0.0571 -2.0531 2.2799
H 1.7887 -0.8301 -3.3141
C 0.7811 -1.3827 2.4743
H -0.2262 3.7874 -0.2023
H -0.0702 0.8207 -4.1466
C -0.6289 1.5630 -2.2023
H -3.6496 -1.6117 2.4631
C -1.8623 2.3628 -0.1713
C 1.5548 -0.3173 -1.2412
H -2.0830 -1.3398 3.2413
C 2.7105 -0.1417 1.5583
H 1.3534 -3.1423 0.5285
C 1.5553 -1.0787 1.1885
O -1.1628 0.2911 1.3967
H 0.5815 1.8350 1.8207
C 0.6660 -0.5578 0.0008
H -1.2018 2.4211 -2.5608
H 1.3046 -2.1650 -2.2871
C -2.1993 -0.6484 1.2037
C -0.6553 3.0535 0.4801
H 2.5775 -0.6101 -1.0174
H -2.9663 -0.2549 0.5294
C -1.2491 1.1356 -0.8604
C 2.1487 -2.4252 0.7409
C -0.6940 0.5013 -3.3071
H 1.2999 2.0924 0.2366
H 1.6202 0.7424 -1.4669
H 2.7760 -2.3460 -0.1458
H 0.0191 -1.4107 -0.2333
C 0.3592 1.9244 0.7603
H -3.1863 0.0131 2.9872
H -2.0129 0.3890 -1.0805
H -0.5115 -1.5766 -3.7620
H 2.3564 0.7640 2.0441

Rotational constants (GHz): 0.461, 0.419, 0.313

**NCCC(=O)OC(=O)COc1ccccc1, C11H13NO4**

29
NCCC(=O)OC(=O)COc1ccccc1 C11H13NO4
C 2.6419 0.5610 -0.8552
C 2.0118 1.4434 -3.0178
H -4.3884 -0.8305 -1.1825
C 1.0206 -0.6273 2.9305
C 0.7465 1.7464 -2.5178
C 0.4245 1.4588 -1.2017
H -2.8200 -0.7860 2.1368
C 1.8037 -0.1708 1.7171
H 3.3908 0.1133 -0.2201
H -4.7192 -0.7166 0.3996
O -0.2262 -2.0159 0.9436
O -0.3436 -0.7028 2.7728
C -2.7735 -1.2161 0.0086
H 2.1414 -1.0603 1.1815
C 1.3743 0.8632 -0.3734
H 2.6660 0.3867 2.0828
H 3.9353 0.6176 -2.5579
H -2.0799 -1.0633 -0.8170
O 1.5219 -0.8477 3.9874
H -2.0520 0.4498 1.1706
H -2.8892 -2.2972 0.1300
H 0.0063 2.2066 -3.1566
O 0.9676 0.6261 0.9113
C -0.8296 -1.2041 1.5828
H -0.5529 1.6861 -0.7994
N -4.0157 -0.5123 -0.2986
C 2.9495 0.8543 -2.1836
C -2.1728 -0.6299 1.2709
H 2.2608 1.6674 -4.0445

Rotational constants (GHz): 0.608, 0.406, 0.265